Bonds broken and formed (calculated, isolated molecules, 298.15 K, bond dissociation enthalpies in kcal/mol, ±0.6 kcal/mol)

CC(=O)c1ccc(-c2ccccc2)nc1 + chloromethane (CCl) → methane (C) + CC(=O)c1cnc(-c2ccccc2)cc1Cl; broken H-C in CC(=O)c1ccc(-c2ccccc2)nc1 111.8, C-Cl in chloromethane (CCl) 83.6; formed H-C in methane (C) 104.7, C-Cl in CC(=O)c1cnc(-c2ccccc2)cc1Cl 91.7; ΔH 195.4 - 196.4 = -1.0 kcal/mol

O=[N+]([O-])c1cc[nH]c1 + water (O) → O=[N+]([O-])c1c[nH]cc1O + hydrogen ([H][H]); broken C-H in O=[N+]([O-])c1cc[nH]c1 122.2, O-H in water (O) 118.6; formed C-O in O=[N+]([O-])c1c[nH]cc1O 119.5, H-H in hydrogen ([H][H]) 104.1; ΔH 240.8 - 223.6 = 17.2 kcal/mol